## Computed acidities (gas phase, 298.15 K, ±2 kJ/mol)

### COC(=O)C(N)c1ccccc1

| ion formed | atom | deprotonation enthalpy (kJ/mol) |
| --- | --- | --- |
| COC(=O)[C-](N)c1ccccc1 | C | 1484 |
| COC(=O)C([NH-])c1ccccc1 | N | 1591 |

### CS(=O)(=O)c1cccc(C=CCF)c1

| ion formed | atom | deprotonation enthalpy (kJ/mol) |
| --- | --- | --- |
| [CH2-]S(=O)(=O)c1cccc(C=CCF)c1 | C | 1508 |

### CS(=O)(=O)C(CN)NC(=O)c1ccccc1

| ion formed | atom | deprotonation enthalpy (kJ/mol) |
| --- | --- | --- |
| CS(=O)(=O)C(CN)[N-]C(=O)c1ccccc1 | N | 1406 |
| [CH2-]S(=O)(=O)C(CN)NC(=O)c1ccccc1 | C | 1501 |
| CS(=O)(=O)[C-](CN)NC(=O)c1ccccc1 | C | 1524 |

### C#CCC(=O)C=CCC

| ion formed | atom | deprotonation enthalpy (kJ/mol) |
| --- | --- | --- |
| C#C[CH-]C(=O)C=CCC | C | 1458 |
| [C-]#CCC(=O)C=CCC | C | 1559 |

### N#CC1CC(Cc2ccccc2)C(=O)O1

| ion formed | atom | deprotonation enthalpy (kJ/mol) |
| --- | --- | --- |
| N#CC1C[C-](Cc2ccccc2)C(=O)O1 | C | 1468 |
| N#C[C-]1CC(Cc2ccccc2)C(=O)O1 | C | 1505 |

### C=CN(C)N(CC)c1c[nH]nc1C(=O)OC

| ion formed | atom | deprotonation enthalpy (kJ/mol) |
| --- | --- | --- |
| C=CN(C)N(CC)c1c[n-]nc1C(=O)OC | N | 1420 |

### Sc1cc(-c2ccccc2)c(C2CC2)o1

| ion formed | atom | deprotonation enthalpy (kJ/mol) |
| --- | --- | --- |
| [S-]c1cc(-c2ccccc2)c(C2CC2)o1 | S | 1397 |

### C#CCC(=O)ON=COC

| ion formed | atom | deprotonation enthalpy (kJ/mol) |
| --- | --- | --- |
| C#C[CH-]C(=O)ON=COC | C | 1463 |
| [C-]#CCC(=O)ON=COC | C | 1547 |

### O=C(O)C(Nc1cccs1)C(=O)O

| ion formed | atom | deprotonation enthalpy (kJ/mol) |
| --- | --- | --- |
| O=C([O-])C(Nc1cccs1)C(=O)O | O | 1337 |
| O=C(O)[C-](Nc1cccs1)C(=O)O | C | 1361 |